Deprotonation enthalpies (calculated, isolated molecules, 298.15 K, machine-learned potential, ±1.8 kJ/mol):

**Nc1nnsn1**

{"ion_formed": "[NH-]c1nnsn1", "atom": "N", "deprotonation_enthalpy_kj_per_mol": 1472}

**Cc1n[nH]cc1Cl**

{"ion_formed": "Cc1n[n-]cc1Cl", "atom": "N", "deprotonation_enthalpy_kj_per_mol": 1451}